**Computed tautomers (gas phase, 298.15 K, ±0.5 kcal/mol)**

tautomer A: tautomer B, ΔH (A to B) (kcal/mol), ΔG (A to B) (kcal/mol)
- CCC1CC([N+](=O)[O-])OC1=O: CCC1CC(=[N+]([O-])O)OC1=O, 16.3, 15.9
- CCC1CC([N+](=O)[O-])OC1=O: CCC1=C(O)OC(=[N+]([O-])O)C1, 37.8, 36.4
- CCC1CC([N+](=O)[O-])OC1=O: CCC1=C(O)OC([N+](=O)[O-])C1, 22.8, 22.2
- CCC1CC([N+](=O)[O-])OC1=O: CCc1cc([NH+]([O-])O)oc1O, 48.9, 47.4
- CCC1CCC(=O)O1: CCC1CC=C(O)O1, 24.7, 24.3
- CN(C)C1CC(Br)OC1=O: CN(C)C1=C(O)OC(Br)C1, 21.4, 21.0